Calculated binding of pairs of molecules (isolated molecules, best geometry found, against the relaxed molecules far apart, from a machine-learned potential, ±0.4 kJ/mol):

{"pair": "N#CC/C=N/O with ethane, CC", "interaction_energy_kj_per_mol": -8.8, "closest_contact": "H···H 2.61 Å"}
{"pair": "ClC1=CCC1 with hydrogen bromide, Br", "interaction_energy_kj_per_mol": -14.6, "closest_contact": "C···H 2.43 Å"}
{"pair": "C=CCOC=N with hydrogen sulfide, S", "interaction_energy_kj_per_mol": -17.5, "closest_contact": "N···H 2.21 Å"}
{"pair": "hydrogen sulfide, S with hydrazine, NN", "interaction_energy_kj_per_mol": -18.9, "closest_contact": "H···N 2.19 Å"}
{"pair": "dimethyl disulfide, CSSC with hydrazine, NN", "interaction_energy_kj_per_mol": -20.8, "closest_contact": "H···H 2.53 Å"}
{"pair": "Sn1cccc1 with methyl formate, COC=O", "interaction_energy_kj_per_mol": -21.4, "closest_contact": "H···O 2.35 Å"}
{"pair": "hydrogen sulfide, S with 2-hydroxypyridine, Oc1ccccn1", "interaction_energy_kj_per_mol": -21.7, "closest_contact": "H···H 2.21 Å"}
{"pair": "C#C/C=N/C with aniline, Nc1ccccc1", "interaction_energy_kj_per_mol": -27.3, "closest_contact": "N···H 2.19 Å"}
{"pair": "CC(O)(O)CN with formamide, NC=O", "interaction_energy_kj_per_mol": -29.7, "closest_contact": "O···H 1.95 Å"}
{"pair": "N#C[SiH2]CCN with hydrogen chloride, Cl", "interaction_energy_kj_per_mol": -33.3, "closest_contact": "N···H 1.65 Å"}
{"pair": "NCCC(=O)Cl with uracil, O=c1cc[nH]c(=O)[nH]1", "interaction_energy_kj_per_mol": -39.2, "closest_contact": "N···H 1.85 Å"}
{"pair": "hydrogen fluoride, F with dimethyl sulfone, CS(C)(=O)=O", "interaction_energy_kj_per_mol": -43.1, "closest_contact": "H···O 1.70 Å"}